**Isomers (calculated, isolated molecules, 298.15 K, ±1 kJ/mol)**

**C8H16FNO**

isomer: enthalpy above the lowest of these (kJ/mol)
CC(C)(C)[C@@H]1C[C@@H](O)[C@@H](F)N1: 0
CC(C)(C)[C@@H]1C[C@H](O)[C@@H](F)N1: 0
CC(C)(C)[C@@H]1C[C@H](O)[C@H](F)N1: 3
CC(C)(C)[C@@H]1C[C@@H](O)[C@H](F)N1: 6

**C12H13FO2**

CC[C@@H]1COC(=O)[C@H]1c1ccc(F)cc1: 0
CC[C@@H]1COC(=O)[C@@H]1c1ccc(F)cc1: 6